Heats of reaction, calculated (gas phase, 298.15 K, ±1.7 to 4 kJ/mol)

reaction: reaction enthalpy (kJ/mol)
CC (ethane) + CC(C)C(C)(O)O → CC(C)(C)C(C)(O)O + C (methane): -16
CC(C)(C)C(O)(O)CCl + Cl (hydrogen chloride) → CC(C)(C)C(C)(O)O + ClCl (chlorine): 115
CC(O)(O)C(C)(C)CCl + Cl (hydrogen chloride) → CC(C)(C)C(C)(O)O + ClCl (chlorine): 121
C=C(O)C(C)(C)C + O (water) → CC(C)(C)C(C)(O)O: -66
CC(C)(O)O + CC(C)C (isobutane) → CC(C)(C)C(C)(O)O + C (methane): -10
CC(C)(CCl)C(O)(O)Cc1ccc(F)cc1 + Cl (hydrogen chloride) → CC(C)(C)C(O)(O)Cc1ccc(F)cc1 + ClCl (chlorine): 117
CC(C)(C)C(O)(O)Cc1ccc(F)c([N+](=O)[O-])c1 + O (water) → CC(C)(C)C(O)(O)Cc1ccc(F)cc1 + O[N+](=O)[O-] (nitric acid): 98
CC(C)(C)C(O)(O)Cc1ccc(F)c(Cl)c1 + Cl (hydrogen chloride) → CC(C)(C)C(O)(O)Cc1ccc(F)cc1 + ClCl (chlorine): 112
CC(C)(C)C(O)(O)Cc1ccc(F)cc1[N+](=O)[O-] + O (water) → CC(C)(C)C(O)(O)Cc1ccc(F)cc1 + O[N+](=O)[O-] (nitric acid): 112
CC(C)(C)C(O)(O)C(Cl)c1ccc(F)cc1 + Cl (hydrogen chloride) → CC(C)(C)C(O)(O)Cc1ccc(F)cc1 + ClCl (chlorine): 109
CC(C)(C)C(O)(O)Cc1ccc(F)cc1Cl + Cl (hydrogen chloride) → CC(C)(C)C(O)(O)Cc1ccc(F)cc1 + ClCl (chlorine): 119
CC(C)(C)C(O)=Cc1ccc(F)cc1 + O (water) → CC(C)(C)C(O)(O)Cc1ccc(F)cc1: -56
CC(C)C (isobutane) + CC(O)(O)Cc1ccc(F)cc1 → CC(C)(C)C(O)(O)Cc1ccc(F)cc1 + C (methane): -11
CC (ethane) + CC(C)C(O)(O)Cc1ccc(N)cc1 → CC(C)(C)C(O)(O)Cc1ccc(N)cc1 + C (methane): -16
CC(C)(C)C(O)(O)Cc1ccc(N)c([N+](=O)[O-])c1 + O (water) → CC(C)(C)C(O)(O)Cc1ccc(N)cc1 + O[N+](=O)[O-] (nitric acid): 136
CC(C)(C)C(O)(O)Cc1ccc(N)cc1[N+](=O)[O-] + O (water) → CC(C)(C)C(O)(O)Cc1ccc(N)cc1 + O[N+](=O)[O-] (nitric acid): 119
CC(C)(C)C(O)(O)C(Cl)c1ccc(N)cc1 + Cl (hydrogen chloride) → CC(C)(C)C(O)(O)Cc1ccc(N)cc1 + ClCl (chlorine): 111
CC(C)(C)C(O)=Cc1ccc(N)cc1 + O (water) → CC(C)(C)C(O)(O)Cc1ccc(N)cc1: -56
CC(C)(C)C(O)(O)Cc1ccc(N)cc1Cl + Cl (hydrogen chloride) → CC(C)(C)C(O)(O)Cc1ccc(N)cc1 + ClCl (chlorine): 123
CC(C)(C)C(O)(O)Cc1ccc(N)c(Cl)c1 + Cl (hydrogen chloride) → CC(C)(C)C(O)(O)Cc1ccc(N)cc1 + ClCl (chlorine): 128
CC(C)(CCl)C(O)(O)Cc1ccc(N)cc1 + Cl (hydrogen chloride) → CC(C)(C)C(O)(O)Cc1ccc(N)cc1 + ClCl (chlorine): 119
CC(C)(C)C(O)(O)Cc1occc1[N+](=O)[O-] + O (water) → CC(C)(C)C(O)(O)Cc1ccco1 + O[N+](=O)[O-] (nitric acid): 120
CC(C)(C)C(O)(O)Cc1ccc([N+](=O)[O-])o1 + O (water) → CC(C)(C)C(O)(O)Cc1ccco1 + O[N+](=O)[O-] (nitric acid): 111
CC(C)(C)C(O)(O)Cc1cc(Cl)co1 + Cl (hydrogen chloride) → CC(C)(C)C(O)(O)Cc1ccco1 + ClCl (chlorine): 109
CC(C)(CCl)C(O)(O)Cc1ccco1 + Cl (hydrogen chloride) → CC(C)(C)C(O)(O)Cc1ccco1 + ClCl (chlorine): 118
CC(C)(C)C(O)(O)Cc1occc1Cl + Cl (hydrogen chloride) → CC(C)(C)C(O)(O)Cc1ccco1 + ClCl (chlorine): 112
CC(C)(C)C(O)=Cc1ccco1 + O (water) → CC(C)(C)C(O)(O)Cc1ccco1: -37
CC(C)(C)C(O)(O)C(Cl)c1ccco1 + Cl (hydrogen chloride) → CC(C)(C)C(O)(O)Cc1ccco1 + ClCl (chlorine): 108
CC(C)(C)C(O)O + CCc1ccco1 (2-ethylfuran) → CC(C)(C)C(O)(O)Cc1ccco1 + C (methane): -27
CC(C)(C)C(O)=Cc1ccncc1 + O (water) → CC(C)(C)C(O)(O)Cc1ccncc1: -54
CC(C)(C)C(O)(O)Cc1ccnc([N+](=O)[O-])c1 + O (water) → CC(C)(C)C(O)(O)Cc1ccncc1 + O[N+](=O)[O-] (nitric acid): 121
CC(C)(C)C(O)(O)C(Cl)c1ccncc1 + Cl (hydrogen chloride) → CC(C)(C)C(O)(O)Cc1ccncc1 + ClCl (chlorine): 106
CC(C)(CCl)C(O)(O)Cc1ccncc1 + Cl (hydrogen chloride) → CC(C)(C)C(O)(O)Cc1ccncc1 + ClCl (chlorine): 119
CC(C)C (isobutane) + CC(O)(O)Cc1ccncc1 → CC(C)(C)C(O)(O)Cc1ccncc1 + C (methane): -11
CC(C)(C)C(O)(O)Cc1ccncc1Cl + Cl (hydrogen chloride) → CC(C)(C)C(O)(O)Cc1ccncc1 + ClCl (chlorine): 119
CC(C)(C)C(O)(O)Cc1ccncc1[N+](=O)[O-] + O (water) → CC(C)(C)C(O)(O)Cc1ccncc1 + O[N+](=O)[O-] (nitric acid): 112
CC(C)(C)C(O)(O)Cc1ccnc(Cl)c1 + Cl (hydrogen chloride) → CC(C)(C)C(O)(O)Cc1ccncc1 + ClCl (chlorine): 129
CC (ethane) + CC(O)O → CC(C)(O)O + C (methane): -34
C=C(C)O + O (water) → CC(C)(O)O: -70
CC(O)(O)CCl + Cl (hydrogen chloride) → CC(C)(O)O + ClCl (chlorine): 115